Enthalpies of homolysis, computed (gas phase, 298.15 K, some bonds left out, machine-learned potential, ±0.02 eV)

CC(=O)COC(=O)C(N)NC(C)=O

| bond | radicals formed | enthalpy of homolysis (eV) |
| --- | --- | --- |
| C-C | methyl radical ([CH3]) + CC(=O)NC(N)C(=O)OC[C]=O | 3.694 |
| C-C | acetyl radical (C[C]=O) + [CH2]OC(=O)C(N)NC(C)=O | 3.513 |
| C-O | [CH2]C(C)=O + CC(=O)NC(N)C([O])=O | 3.578 |
| C-O | CC(=O)C[O] + CC(=O)NC(N)[C]=O | 4.318 |
| C-C | CC(=O)CO[C]=O + CC(=O)N[CH]N | 3.766 |
| C-N | CC(=O)COC(=O)[CH]NC(C)=O + amino radical ([NH2]) | 3.104 |
| C-N | CC(=O)COC(=O)[CH]N + CC([NH])=O | 3.355 |
| C-N | CC(=O)COC(=O)C([NH])N + acetyl radical (C[C]=O) | 4.233 |
| C-C | CC(=O)COC(=O)C(N)N[C]=O + methyl radical ([CH3]) | 3.871 |
| C-H | [CH2]C(=O)COC(=O)C(N)NC(C)=O + hydrogen atom ([H]) | 4.193 |
| C-H | CC(=O)[CH]OC(=O)C(N)NC(C)=O + hydrogen atom ([H]) | 3.964 |
| C-H | CC(=O)COC(=O)[C](N)NC(C)=O + hydrogen atom ([H]) | 3.566 |
| N-H | CC(=O)COC(=O)C([NH])NC(C)=O + hydrogen atom ([H]) | 4.368 |
| N-H | CC(=O)COC(=O)C(N)[N]C(C)=O + hydrogen atom ([H]) | 4.631 |
| C-H | [CH2]C(=O)NC(N)C(=O)OCC(C)=O + hydrogen atom ([H]) | 4.226 |

CC(=O)COC(=O)C(N)O

| bond | radicals formed | enthalpy of homolysis (eV) |
| --- | --- | --- |
| C-C | methyl radical ([CH3]) + NC(O)C(=O)OC[C]=O | 3.717 |
| C-C | acetyl radical (C[C]=O) + [CH2]OC(=O)C(N)O | 3.546 |
| C-O | CC(=O)C[O] + NC(O)[C]=O | 4.350 |
| C-C | CC(=O)CO[C]=O + N[CH]O | 3.877 |
| C-N | CC(=O)COC(=O)[CH]O + amino radical ([NH2]) | 3.270 |
| C-O | CC(=O)COC(=O)[CH]N + hydroxyl radical ([OH]) | 3.440 |
| C-H | [CH2]C(=O)COC(=O)C(N)O + hydrogen atom ([H]) | 4.202 |
| C-H | CC(=O)[CH]OC(=O)C(N)O + hydrogen atom ([H]) | 3.918 |
| C-H | CC(=O)COC(=O)[C](N)O + hydrogen atom ([H]) | 3.413 |
| N-H | CC(=O)COC(=O)C([NH])O + hydrogen atom ([H]) | 4.475 |
| O-H | CC(=O)COC(=O)C(N)[O] + hydrogen atom ([H]) | 4.737 |

CC(=O)COC(=O)C(N)S

| bond | radicals formed | enthalpy of homolysis (eV) |
| --- | --- | --- |
| C-C | methyl radical ([CH3]) + NC(S)C(=O)OC[C]=O | 3.671 |
| C-C | acetyl radical (C[C]=O) + [CH2]OC(=O)C(N)S | 3.531 |
| C-O | CC(=O)C[O] + NC(S)[C]=O | 4.277 |
| C-C | CC(=O)CO[C]=O + N[CH]S | 3.599 |
| C-N | CC(=O)COC(=O)[CH]S + amino radical ([NH2]) | 3.083 |
| C-S | CC(=O)COC(=O)[CH]N + sulfanyl radical ([SH]) | 2.342 |
| C-H | [CH2]C(=O)COC(=O)C(N)S + hydrogen atom ([H]) | 4.210 |
| C-H | CC(=O)[CH]OC(=O)C(N)S + hydrogen atom ([H]) | 3.857 |
| C-H | CC(=O)COC(=O)[C](N)S + hydrogen atom ([H]) | 3.364 |
| N-H | CC(=O)COC(=O)C([NH])S + hydrogen atom ([H]) | 4.428 |
| S-H | CC(=O)COC(=O)C(N)[S] + hydrogen atom ([H]) | 3.778 |

CC(=O)COC(=O)C(N)[N+](=O)[O-]

| bond | radicals formed | enthalpy of homolysis (eV) |
| --- | --- | --- |
| C-C | methyl radical ([CH3]) + NC(C(=O)OC[C]=O)[N+](=O)[O-] | 3.763 |
| C-C | acetyl radical (C[C]=O) + [CH2]OC(=O)C(N)[N+](=O)[O-] | 3.557 |
| C-O | [CH2]C(C)=O + NC(C([O])=O)[N+](=O)[O-] | 3.721 |
| C-O | CC(=O)C[O] + NC([C]=O)[N+](=O)[O-] | 4.369 |
| C-C | CC(=O)CO[C]=O + N[CH][N+](=O)[O-] | 3.249 |
| C-N | CC(=O)COC(=O)[CH][N+](=O)[O-] + amino radical ([NH2]) | 3.931 |
| C-H | [CH2]C(=O)COC(=O)C(N)[N+](=O)[O-] + hydrogen atom ([H]) | 4.197 |
| C-H | CC(=O)[CH]OC(=O)C(N)[N+](=O)[O-] + hydrogen atom ([H]) | 4.004 |
| C-H | CC(=O)COC(=O)[C](N)[N+](=O)[O-] + hydrogen atom ([H]) | 3.528 |
| N-H | CC(=O)COC(=O)C([NH])[N+](=O)[O-] + hydrogen atom ([H]) | 4.596 |
| C-N | CC(=O)COC(=O)[CH]N + O=[N+][O-] | 1.763 |

CC(=O)COC(=O)C(N)c1ccccc1

| bond | radicals formed | enthalpy of homolysis (eV) |
| --- | --- | --- |
| C-C | methyl radical ([CH3]) + NC(C(=O)OC[C]=O)c1ccccc1 | 3.745 |
| C-C | acetyl radical (C[C]=O) + [CH2]OC(=O)C(N)c1ccccc1 | 3.589 |
| C-O | [CH2]C(C)=O + NC(C([O])=O)c1ccccc1 | 3.607 |
| C-O | CC(=O)C[O] + NC([C]=O)c1ccccc1 | 4.341 |
| C-C | CC(=O)CO[C]=O + N[CH]c1ccccc1 | 3.301 |
| C-N | CC(=O)COC(=O)[CH]c1ccccc1 + amino radical ([NH2]) | 3.081 |
| C-C | CC(=O)COC(=O)[CH]N + phenyl radical ([c]1ccccc1) | 3.600 |
| C-H | [CH2]C(=O)COC(=O)C(N)c1ccccc1 + hydrogen atom ([H]) | 4.168 |
| C-H | CC(=O)[CH]OC(=O)C(N)c1ccccc1 + hydrogen atom ([H]) | 4.010 |
| C-H | CC(=O)COC(=O)[C](N)c1ccccc1 + hydrogen atom ([H]) | 3.248 |
| N-H | CC(=O)COC(=O)C([NH])c1ccccc1 + hydrogen atom ([H]) | 4.427 |
| C-H | CC(=O)COC(=O)C(N)c1[c]cccc1 + hydrogen atom ([H]) | 4.905 |
| C-H | CC(=O)COC(=O)C(N)c1c[c]ccc1 + hydrogen atom ([H]) | 4.889 |
| C-H | CC(=O)COC(=O)C(N)c1cc[c]cc1 + hydrogen atom ([H]) | 4.904 |

CC(=O)NC(N)C(=O)OCBr

| bond | radicals formed | enthalpy of homolysis (eV) |
| --- | --- | --- |
| C-C | methyl radical ([CH3]) + NC(N[C]=O)C(=O)OCBr | 3.881 |
| C-N | acetyl radical (C[C]=O) + [NH]C(N)C(=O)OCBr | 4.270 |
| C-N | CC([NH])=O + N[CH]C(=O)OCBr | 3.339 |
| C-N | CC(=O)N[CH]C(=O)OCBr + amino radical ([NH2]) | 3.103 |
| C-C | CC(=O)N[CH]N + O=[C]OCBr | 3.770 |
| C-O | CC(=O)NC(N)[C]=O + [O]CBr | 4.220 |
| C-O | CC(=O)NC(N)C([O])=O + [CH2]Br | 3.799 |
| C-Br | [CH2]OC(=O)C(N)NC(C)=O + bromine atom ([Br]) | 2.942 |
| C-H | [CH2]C(=O)NC(N)C(=O)OCBr + hydrogen atom ([H]) | 4.316 |
| N-H | CC(=O)[N]C(N)C(=O)OCBr + hydrogen atom ([H]) | 4.803 |
| C-H | CC(=O)N[C](N)C(=O)OCBr + hydrogen atom ([H]) | 3.514 |
| C-H | CC(=O)NC(N)C(=O)O[CH]Br + hydrogen atom ([H]) | 4.386 |

CC(=O)NC(N)C(=O)OCC#N

| bond | radicals formed | enthalpy of homolysis (eV) |
| --- | --- | --- |
| C-C | methyl radical ([CH3]) + N#CCOC(=O)C(N)N[C]=O | 3.908 |
| C-N | acetyl radical (C[C]=O) + N#CCOC(=O)C([NH])N | 4.221 |
| C-N | CC(=O)N[CH]C(=O)OCC#N + amino radical ([NH2]) | 3.089 |
| C-C | CC(=O)N[CH]N + N#CCO[C]=O | 3.783 |
| C-O | CC(=O)NC(N)[C]=O + N#CC[O] | 4.358 |
| C-O | CC(=O)NC(N)C([O])=O + [CH2]C#N | 3.330 |
| C-C | [CH2]OC(=O)C(N)NC(C)=O + [C]#N | 4.919 |
| C-H | [CH2]C(=O)NC(N)C(=O)OCC#N + hydrogen atom ([H]) | 4.328 |
| N-H | CC(=O)[N]C(N)C(=O)OCC#N + hydrogen atom ([H]) | 4.777 |
| C-H | CC(=O)N[C](N)C(=O)OCC#N + hydrogen atom ([H]) | 3.177 |
| N-H | CC(=O)NC([NH])C(=O)OCC#N + hydrogen atom ([H]) | 4.442 |
| C-H | CC(=O)NC(N)C(=O)O[CH]C#N + hydrogen atom ([H]) | 3.996 |

CC(=O)NC(N)C(=O)OCC(C)(C)C

| bond | radicals formed | enthalpy of homolysis (eV) |
| --- | --- | --- |
| C-C | methyl radical ([CH3]) + CC(C)(C)COC(=O)C(N)N[C]=O | 3.866 |
| C-N | acetyl radical (C[C]=O) + CC(C)(C)COC(=O)C([NH])N | 4.273 |
| C-N | CC([NH])=O + CC(C)(C)COC(=O)[CH]N | 3.447 |
| C-N | CC(=O)N[CH]C(=O)OCC(C)(C)C + amino radical ([NH2]) | 3.158 |
| C-C | CC(=O)N[CH]N + CC(C)(C)CO[C]=O | 3.755 |
| C-O | CC(=O)NC(N)[C]=O + CC(C)(C)C[O] | 4.404 |
| C-O | CC(=O)NC(N)C([O])=O + [CH2]C(C)(C)C | 4.027 |
| C-C | [CH2]OC(=O)C(N)NC(C)=O + tert-butyl radical (C[C](C)C) | 3.843 |
| C-C | C[C](C)COC(=O)C(N)NC(C)=O + methyl radical ([CH3]) | 3.824 |
| C-H | [CH2]C(=O)NC(N)C(=O)OCC(C)(C)C + hydrogen atom ([H]) | 4.264 |
| N-H | CC(=O)[N]C(N)C(=O)OCC(C)(C)C + hydrogen atom ([H]) | 4.754 |
| C-H | CC(=O)N[C](N)C(=O)OCC(C)(C)C + hydrogen atom ([H]) | 3.283 |
| N-H | CC(=O)NC([NH])C(=O)OCC(C)(C)C + hydrogen atom ([H]) | 4.454 |
| C-H | CC(=O)NC(N)C(=O)O[CH]C(C)(C)C + hydrogen atom ([H]) | 4.327 |
| C-H | [CH2]C(C)(C)COC(=O)C(N)NC(C)=O + hydrogen atom ([H]) | 4.452 |